Computed reaction energies (gas phase, 298.15 K, ±1.9 kJ/mol)

reaction,type,ΔH (kJ/mol),ΔG (kJ/mol)
O=Cc1ccncc1 + ClCl -> O=Cc1ccnc(Cl)c1 + Cl,chlorination of the aromatic ring,-126.1,-124.1
C#CC=S + C -> C#C + CC=S,exchange of groups with methane,19.3,18.8
C=C(C)C=S + BrBr -> CC(Br)(C=S)CBr,addition of bromine to the C=C bond,-93.7,-46.5
C=CC=S + Br -> S=CCCBr,addition of hydrogen bromide to the C=C bond,-48.5,-6.1
C=CCC=S + Cl -> CC(Cl)CC=S,addition of hydrogen chloride to the C=C bond,-73.6,-28.0
CC(=O)C=S + O -> CC(O)(O)C=S,hydration of the carbonyl group,-28.0,22.0
CC(C)C=S + ClCl -> CC(C=S)CCl + Cl,chlorination of a saturated carbon,-114.5,-111.9
CC=S + C -> C=S + CC,exchange of groups with methane,35.5,35.6
CCC=S + ClCl -> CC(Cl)C=S + Cl,chlorination of a saturated carbon,-123.0,-120.7
COCC=S + ClCl -> COC(Cl)C=S + Cl,chlorination of a saturated carbon,-137.1,-134.6
CP(C)C=S + ClCl -> CP(C=S)CCl + Cl,chlorination of a saturated carbon,-108.3,-106.4
CS(=O)C=S + ClCl -> O=S(C=S)CCl + Cl,chlorination of a saturated carbon,-98.7,-96.3